Electron affinities of radicals, calculated (gas phase, 298.15 K, from a machine-learned potential, ±2 kJ/mol):

| radical | anion | electron affinity (kJ/mol) |
| --- | --- | --- |
| CS(=O)(=O)CC#CCC[NH] | CS(=O)(=O)CC#CCC[NH-] | 153 |
| CS(=O)(=O)[CH]C#CCCN | CS(=O)(=O)[CH-]C#CCCN | 222 |
| [CH2]S(=O)(=O)CC#CCCN | [CH2-]S(=O)(=O)CC#CCCN | 237 |
| [CH2]S(=O)(=O)CC#CCC=O | [CH2-]S(=O)(=O)CC#CCC=O | 243 |
| CS(=O)(=O)[CH]C#CCC=O | CS(=O)(=O)[CH-]C#CCC=O | 247 |
| CS(=O)(=O)CC#C[CH]C=O | CS(=O)(=O)CC#C[CH-]C=O | 258 |